# Calculated tautomers (isolated molecules, 298.15 K, ±1.4 to 3 kJ/mol)

{"tautomer_a": "COc1ccc(-c2ccnc(CCO)n2)cc1", "tautomer_b": "COc1ccc(C2=CC=NC(=CCO)N2)cc1", "delta_h_a_to_b_kj_per_mol": 103.5, "delta_g_a_to_b_kj_per_mol": 100.9}
{"tautomer_a": "COc1ccc(-c2ccnc(CCO)n2)cc1", "tautomer_b": "COc1ccc(C2=NC(=CCO)NC=C2)cc1", "delta_h_a_to_b_kj_per_mol": 92.0, "delta_g_a_to_b_kj_per_mol": 90.9}
{"tautomer_a": "O=C(O)c1cc(F)cc(S)c1", "tautomer_b": "O=C(O)C1=CC(F)=CC(=S)C1", "delta_h_a_to_b_kj_per_mol": 98.8, "delta_g_a_to_b_kj_per_mol": 98.3}
{"tautomer_a": "CC(=O)OC(=O)CC(=O)CO", "tautomer_b": "CC(=O)OC(=O)C=C(O)CO", "delta_h_a_to_b_kj_per_mol": 6.9, "delta_g_a_to_b_kj_per_mol": 8.4}
{"tautomer_a": "CC(=O)OC(=O)CC(=O)CO", "tautomer_b": "C=C(O)OC(=O)CC(O)=CO", "delta_h_a_to_b_kj_per_mol": 106.1, "delta_g_a_to_b_kj_per_mol": 110.8}
{"tautomer_a": "CC(=O)OC(=O)CC(=O)CO", "tautomer_b": "CC(=O)OC(O)=CC(O)=CO", "delta_h_a_to_b_kj_per_mol": 80.9, "delta_g_a_to_b_kj_per_mol": 82.7}
{"tautomer_a": "CC(=O)OC(=O)CC(=O)CO", "tautomer_b": "CC(=O)OC(O)=CC(=O)CO", "delta_h_a_to_b_kj_per_mol": 17.7, "delta_g_a_to_b_kj_per_mol": 19.9}
{"tautomer_a": "CCC(=O)C1CC1", "tautomer_b": "CCC(O)=C1CC1", "delta_h_a_to_b_kj_per_mol": 99.3, "delta_g_a_to_b_kj_per_mol": 98.2}
{"tautomer_a": "CCC(=O)C1CC1", "tautomer_b": "CC=C(O)C1CC1", "delta_h_a_to_b_kj_per_mol": 58.6, "delta_g_a_to_b_kj_per_mol": 58.1}
{"tautomer_a": "C#Cc1ccc2nc(Cl)[nH]c2c1", "tautomer_b": "C#Cc1ccc2[nH]c(Cl)nc2c1", "delta_h_a_to_b_kj_per_mol": 0.8, "delta_g_a_to_b_kj_per_mol": 0.8}
{"tautomer_a": "CC(C)CNC(=O)CC(C)C", "tautomer_b": "CC(C)CN=C(O)CC(C)C", "delta_h_a_to_b_kj_per_mol": 58.9, "delta_g_a_to_b_kj_per_mol": 61.0}
{"tautomer_a": "CC(C)CNC(=O)CC(C)C", "tautomer_b": "CC(C)C=C(O)NCC(C)C", "delta_h_a_to_b_kj_per_mol": 111.3, "delta_g_a_to_b_kj_per_mol": 110.9}